## Computed bond lengths and angles (gas phase, atoms numbered as in the SMILES, hydrogens last)

### O=C(O)C(O)(O)CCCl

bond: length (Å)
O1=C2: 1.202
C2-O3: 1.336
C2-C4: 1.533
C4-O5: 1.392
C4-O6: 1.403
C4-C7: 1.527
C7-C8: 1.514
C8-Cl9: 1.798
O3-H10: 0.966
O5-H11: 0.965
O6-H12: 0.964
C7-H13: 1.092
C7-H14: 1.088
C8-H15: 1.084
C8-H16: 1.085

angle: value (degrees)
O1-C2-O3: 124.2
O1-C2-C4: 122.7
O3-C2-C4: 113.1
C2-C4-O5: 108.4
C2-C4-O6: 102.6
C2-C4-C7: 112.2
O5-C4-O6: 112.6
O5-C4-C7: 107.5
O6-C4-C7: 113.5
C4-C7-C8: 113.9
C7-C8-Cl9: 112.6

### CC[C@@H]1CCC[C@@H]1Cl

bond: length (Å)
C1-C2: 1.522
C2-C3: 1.518
C3-C4: 1.535
C4-C5: 1.546
C5-C6: 1.540
C6-C7: 1.519
C7-Cl8: 1.804
C7-C3: 1.527
C1-H9: 1.090
C1-H10: 1.091
C1-H11: 1.089
C2-H12: 1.091
C2-H13: 1.092
C3-H14: 1.097
C4-H15: 1.089
C4-H16: 1.090
C5-H17: 1.088
C5-H18: 1.088
C6-H19: 1.092
C6-H20: 1.087
C7-H21: 1.086

angle: value (degrees)
C1-C2-C3: 113.2
C2-C3-C4: 114.6
C2-C3-C7: 117.0
C4-C3-C7: 103.3
C3-C4-C5: 106.0
C4-C5-C6: 105.6
C5-C6-C7: 104.6
C6-C7-Cl8: 109.6
C6-C7-C3: 103.1
Cl8-C7-C3: 110.8

### CC[C@@H]1CCC[C@H]1Cl

bond: length (Å)
C1-C2: 1.522
C2-C3: 1.518
C3-C4: 1.536
C4-C5: 1.550
C5-C6: 1.539
C6-C7: 1.518
C7-Cl8: 1.787
C7-C3: 1.522
C1-H9: 1.089
C1-H10: 1.091
C1-H11: 1.090
C2-H12: 1.094
C2-H13: 1.092
C3-H14: 1.096
C4-H15: 1.092
C4-H16: 1.088
C5-H17: 1.088
C5-H18: 1.089
C6-H19: 1.088
C6-H20: 1.090
C7-H21: 1.091

angle: value (degrees)
C1-C2-C3: 112.9
C2-C3-C4: 114.9
C2-C3-C7: 114.4
C4-C3-C7: 101.6
C3-C4-C5: 106.1
C4-C5-C6: 105.7
C5-C6-C7: 103.2
C6-C7-Cl8: 112.9
C6-C7-C3: 104.2
Cl8-C7-C3: 113.0